Electron affinities of radicals (computed, gas phase, 298.15 K, machine-learned potential, ±0.5 kcal/mol)

radical: anion, electron affinity (kcal/mol)
CCC(C)=CC[NH]: CCC(C)=CC[NH-], 19.2
N#CC1CN([O])CCO1: N#CC1CN([O-])CCO1, 30.5
N#C[C]1CN(O)CCO1: N#C[C-]1CN(O)CCO1, 34.5
O=C([CH]Br)C=CCF: O=C(C=CCF)[CH-]Br, 56.9